Calculated electron affinities of radicals (gas phase, 298.15 K, machine-learned potential, ±0.6 kcal/mol)

radical: anion | electron affinity (kcal/mol)
CC(=O)OCC(C(=O)NC[NH])N(C)C: CC(=O)OCC(C(=O)NC[NH-])N(C)C | 36.2
CC(=O)OCNC(=O)[C](CO)CN(C)C: CC(=O)OCNC(=O)[C-](CO)CN(C)C | 45.7
[CH2]C(=O)OCNC(=O)C(CO)CN(C)C: [CH2-]C(=O)OCNC(=O)C(CO)CN(C)C | 50.5
[CH2]C(=O)OCC(C)C(=O)NCC1CC1: [CH2-]C(=O)OCC(C)C(=O)NCC1CC1 | 53.8
[CH2]C(=O)OCC(C(=O)NCN)N(C)C: [CH2-]C(=O)OCC(C(=O)NCN)N(C)C | 55.3
C[C](CS(C)(=O)=O)C(=O)NCOC(C)=O: CC(=O)OCNC(=O)[C-](C)CS(C)(=O)=O | 56.5
CC(=O)OCNC(=O)C(C)[CH]S(C)(=O)=O: CC(=O)OCNC(=O)C(C)[CH-]S(C)(=O)=O | 57.2
[CH2]C(=O)OCNC(=O)C(CC=O)C(N)=O: [CH2-]C(=O)OCNC(=O)C(CC=O)C(N)=O | 58.6
[CH2]C(=O)OCNC(=O)C(C)CS(C)(=O)=O: [CH2-]C(=O)OCNC(=O)C(C)CS(C)(=O)=O | 61.3
[CH2]S(=O)(=O)CC(C)C(=O)NCOC(C)=O: [CH2-]S(=O)(=O)CC(C)C(=O)NCOC(C)=O | 64.7
CC(=O)OCNC(=O)C([CH]C=O)C(N)=O: CC(=O)OCNC(=O)C([CH-]C=O)C(N)=O | 67.4
CC(=O)OCNC(=O)[C](CC=O)C(N)=O: CC(=O)OCNC(=O)[C-](CC=O)C(N)=O | 67.7
CC(=O)OCC(C)C(=O)[N]CC1CC1: CC(=O)OCC(C)C(=O)[N-]CC1CC1 | 67.8
CC(=O)OCC(C(=O)[N]CN)N(C)C: CC(=O)OCC(C(=O)[N-]CN)N(C)C | 73.7
CC(=O)OC[N]C(=O)C(CO)CN(C)C: CC(=O)OC[N-]C(=O)C(CO)CN(C)C | 77.5
CC(=O)OC[N]C(=O)C(C)CS(C)(=O)=O: CC(=O)OC[N-]C(=O)C(C)CS(C)(=O)=O | 81.0
CC(=O)OC[N]C(=O)C(CC=O)C(N)=O: CC(=O)OC[N-]C(=O)C(CC=O)C(N)=O | 87.1
CC(=O)OCNC(=O)C(CC=O)C([NH])=O: CC(=O)OCNC(=O)C(CC=O)C([NH-])=O | 88.2